# Acidities, computed (isolated molecules, 298.15 K, ±0.5 kcal/mol)

## CC(C)(C)C1CCCC(Cc2ccccc2)N1

ion formed: atom; deprotonation enthalpy (kcal/mol)
- CC(C)(C)C1CCCC(Cc2ccccc2)[N-]1: N; 380.4

## CC(C)(C)C1CCCC(N)N1

- CC(C)(C)C1CCCC(N)[N-]1: N; 380.6
- CC(C)(C)C1CCCC([NH-])N1: N; 390.1

## CC(C)(C)C1CCCC(S)N1

- CC(C)(C)C1CCCC([S-])N1: S; 349.2

## CC(C)(C)C1CCCC([N+](=O)[O-])N1

- CC(C)(C)C1CCC[C-]([N+](=O)[O-])N1: C; 355.3